# Computed electron affinities of radicals (isolated molecules, 298.15 K, machine-learned potential, ±0.5 kcal/mol)

radical: anion | electron affinity (kcal/mol)
N[N]c1nccnc1S: N[N-]c1nccnc1S | 44.5
NNc1nccnc1[S]: NNc1nccnc1[S-] | 65.5